# Tautomeric equilibria (calculated, gas phase, 298.15 K, ±0.016 to 0.04 eV)

tautomer A: tautomer B, ΔH (A to B) (eV), ΔG (A to B) (eV)
- O=C(O)c1cc(Cc2cnc[nH]2)c(Cl)cc1OC1CCCC1: O=C(O)c1cc(Cc2c[nH]cn2)c(Cl)cc1OC1CCCC1, 0.061, 0.040
- CSCC(=O)OCO: CSC=C(O)OCO, 1.163, 1.152
- C=CN1CCCC1=O: C=CN1CCC=C1O, 1.187, 1.175
- CCCC(=O)CC(O)CC: CCCC(O)=CC(O)CC, 0.489, 0.496
- CCCC(=O)CC(O)CC: CCC=C(O)CC(O)CC, 0.517, 0.528
- C#Cc1cc(CC)[nH]n1: C#Cc1cc(CC)n[nH]1, -0.047, -0.047
- CC(=O)COc1cccc(C(C)C)c1: C=C(O)COc1cccc(C(C)C)c1, 0.493, 0.519
- CC(=O)COc1cccc(C(C)C)c1: CC(O)=COc1cccc(C(C)C)c1, 0.342, 0.350